Computed bond strengths (isolated molecules, 298.15 K, machine-learned potential, ±2 kJ/mol)

CN(C)CC(N)CO

bond: radicals formed; bond dissociation enthalpy (kJ/mol)
- O-H: CN(C)CC(N)C[O] + [H]; 448.4
- N-H: CN(C)CC([NH])CO + [H]; 423.7
- C-O: [CH2]C(N)CN(C)C + [OH]; 406.4
- C-H: [CH2]N(C)CC(N)CO + [H]; 398.7
- C-H: CN(C)CC(N)[CH]O + [H]; 393.1
- C-H: CN(C)[CH]C(N)CO + [H]; 392.0
- C-H: CN(C)C[C](N)CO + [H]; 383.0
- C-N: CN(C)C[CH]CO + [NH2]; 365.7
- C-C: CN(C)C[CH]N + [CH2]O; 339.8
- C-N: C[N]C + [CH2]C(N)CO; 338.3
- C-N: [CH3] + C[N]CC(N)CO; 326.0
- C-C: [CH2]N(C)C + N[CH]CO; 323.7

Cc1ccc(C=CC(O)CO)cc1

- C-C: Cc1cc[c]cc1 + [CH]=CC(O)CO; 490.9
- C-H: Cc1[c]cc(C=CC(O)CO)cc1 + [H]; 470.5
- C-H: Cc1c[c]c(C=CC(O)CO)cc1 + [H]; 468.7
- C-H: Cc1ccc(C=[C]C(O)CO)cc1 + [H]; 457.6
- O-H: Cc1ccc(C=CC([O])CO)cc1 + [H]; 447.8
- O-H: Cc1ccc(C=CC(O)C[O])cc1 + [H]; 444.8
- C-H: Cc1ccc([C]=CC(O)CO)cc1 + [H]; 435.9
- C-C: [CH3] + OCC(O)C=Cc1cc[c]cc1; 433.9
- C-C: [CH]=Cc1ccc(C)cc1 + O[CH]CO; 408.7
- C-O: [CH2]C(O)C=Cc1ccc(C)cc1 + [OH]; 406.4
- C-H: Cc1ccc(C=CC(O)[CH]O)cc1 + [H]; 398.5
- C-H: [CH2]c1ccc(C=CC(O)CO)cc1 + [H]; 369.9
- C-O: Cc1ccc(C=C[CH]CO)cc1 + [OH]; 330.4
- C-H: Cc1ccc(C=C[C](O)CO)cc1 + [H]; 323.8
- C-C: Cc1ccc(C=C[CH]O)cc1 + [CH2]O; 280.1

FC1CCCC(F)C1

- C-F: [F] + FC1C[CH]CCC1; 479.8
- C-H: FC1[CH]C(F)CCC1 + [H]; 424.7
- C-H: FC1[CH]CCC(F)C1 + [H]; 419.9
- C-H: FC1C[CH]CC(F)C1 + [H]; 416.6
- C-H: F[C]1CCCC(F)C1 + [H]; 412.5

C#CCC(=O)C=CCC(C)(C)C

- C-H: [C]#CCC(=O)C=CCC(C)(C)C + [H]; 558.8
- C-C: [C]#C + [CH2]C(=O)C=CCC(C)(C)C; 494.6
- C-H: C#CCC(=O)[C]=CCC(C)(C)C + [H]; 458.6
- C-H: C#CCC(=O)C=[C]CC(C)(C)C + [H]; 446.4
- C-C: [CH]=CC(=O)CC#C + [CH2]C(C)(C)C; 432.3
- C-H: C#CCC(=O)C=CCC([CH2])(C)C + [H]; 429.6
- C-C: C#CC[C]=O + [CH]=CCC(C)(C)C; 413.1
- C-C: C#CCC(=O)C=CC[C](C)C + [CH3]; 366.6
- C-H: C#CCC(=O)C=C[CH]C(C)(C)C + [H]; 356.9
- C-H: C#C[CH]C(=O)C=CCC(C)(C)C + [H]; 352.7
- C-C: C#C[CH2] + CC(C)(C)CC=C[C]=O; 298.4
- C-C: C#CCC(=O)C=C[CH2] + C[C](C)C; 292.9

CC(=O)Nc1ccc(N)c(Cl)c1

- C-H: CC(=O)Nc1[c]c(Cl)c(N)cc1 + [H]; 479.0
- C-H: CC(=O)Nc1[c]cc(N)c(Cl)c1 + [H]; 474.0
- C-H: CC(=O)Nc1c[c]c(N)c(Cl)c1 + [H]; 473.6
- C-N: CC([NH])=O + Nc1cc[c]cc1Cl; 458.1
- C-N: CC(=O)Nc1cc[c]c(Cl)c1 + [NH2]; 446.0
- C-Cl: CC(=O)Nc1c[c]c(N)cc1 + [Cl]; 411.1
- C-H: [CH2]C(=O)Nc1ccc(N)c(Cl)c1 + [H]; 408.9
- N-H: CC(=O)[N]c1ccc(N)c(Cl)c1 + [H]; 383.5
- N-H: CC(=O)Nc1ccc([NH])c(Cl)c1 + [H]; 371.4
- C-C: [CH3] + Nc1ccc(N[C]=O)cc1Cl; 367.6
- C-N: C[C]=O + [NH]c1ccc(N)c(Cl)c1; 332.6

COc1cc(S(N)(=O)=O)ccn1

- C-H: COc1[c]c(S(N)(=O)=O)ccn1 + [H]; 487.4
- C-H: COc1cc(S(N)(=O)=O)[c]cn1 + [H]; 486.7
- N-H: COc1cc(S([NH])(=O)=O)ccn1 + [H]; 455.6
- C-H: COc1cc(S(N)(=O)=O)c[c]n1 + [H]; 454.2
- C-O: C[O] + NS(=O)(=O)c1c[c]ncc1; 439.9
- C-H: [CH2]Oc1cc(S(N)(=O)=O)ccn1 + [H]; 413.2
- C-S: COc1c[c]ccn1 + N[S](=O)=O; 345.5
- N-S: COc1cc([S](=O)=O)ccn1 + [NH2]; 322.7
- C-O: [CH3] + NS(=O)(=O)c1ccnc([O])c1; 315.3

CC(=O)ONC(=S)Nc1ccc(C)cc1

- C-H: CC(=O)ONC(=S)Nc1c[c]c(C)cc1 + [H]; 472.2
- C-H: CC(=O)ONC(=S)Nc1[c]cc(C)cc1 + [H]; 455.4
- C-C: CC(=O)ONC(=S)Nc1cc[c]cc1 + [CH3]; 434.0
- C-H: [CH2]C(=O)ONC(=S)Nc1ccc(C)cc1 + [H]; 412.7
- C-N: CC(=O)ONC([NH])=S + Cc1cc[c]cc1; 399.4
- C-C: [CH3] + Cc1ccc(NC(=S)NO[C]=O)cc1; 396.4
- N-H: CC(=O)ONC(=S)[N]c1ccc(C)cc1 + [H]; 379.1
- C-H: [CH2]c1ccc(NC(=S)NOC(C)=O)cc1 + [H]; 371.7
- N-H: CC(=O)O[N]C(=S)Nc1ccc(C)cc1 + [H]; 361.7
- C-N: CC(=O)ON[C]=S + Cc1ccc([NH])cc1; 321.4
- C-N: CC(=O)O[NH] + Cc1ccc(N[C]=S)cc1; 305.1
- C-O: C[C]=O + Cc1ccc(NC(=S)N[O])cc1; 260.5
- N-O: CC([O])=O + Cc1ccc(NC([NH])=S)cc1; 190.1

SCNc1cccc(S)c1

- C-H: SCNc1cc[c]c(S)c1 + [H]; 476.9
- C-H: SCNc1[c]ccc(S)c1 + [H]; 472.3
- C-H: SCNc1[c]c(S)ccc1 + [H]; 471.8
- C-H: SCNc1c[c]cc(S)c1 + [H]; 470.9
- C-N: [NH]CS + Sc1c[c]ccc1; 423.2
- N-H: SC[N]c1cccc(S)c1 + [H]; 377.1
- C-H: S[CH]Nc1cccc(S)c1 + [H]; 373.3
- S-H: [S]CNc1cccc(S)c1 + [H]; 368.3
- C-S: SCNc1c[c]ccc1 + [SH]; 367.5
- S-H: [S]c1cccc(NCS)c1 + [H]; 336.0
- C-N: [CH2]S + [NH]c1cccc(S)c1; 287.1
- C-S: [SH] + [CH2]Nc1cccc(S)c1; 280.8